Geometry, computed (isolated molecules, Å, at the energy minimum):

17
C4H8O4S
C -1.5731 -0.2704 -2.2490
H 2.1270 -1.2479 1.4286
H -1.5483 0.8168 -2.2765
H -0.8404 0.9994 -0.0290
O 1.0389 -0.1290 -1.9375
O 1.7606 0.8255 0.4900
H 1.7854 0.6323 -0.4680
C 0.7559 0.0424 1.0368
C -0.5040 -0.0130 0.1894
H 1.3808 0.8329 3.0049
H -1.2869 -0.5629 0.7093
C 0.4705 0.6486 2.4085
H -1.5132 -0.6764 -3.2553
O 1.1852 -1.2911 1.2374
H -2.4714 -0.6341 -1.7523
O -0.6332 0.8870 2.8238
S -0.1338 -0.8603 -1.3611

Structure: C[S@@](=O)CC(O)(O)C=O

20
C4H11NO3S
H 1.6297 0.0007 -2.0050
N 1.0888 2.0534 -1.6492
O -2.2375 -1.6330 0.0857
H 2.2036 0.7318 -0.4897
H 0.4370 2.0234 -2.4219
S -1.0560 -1.9547 0.9427
H -2.0770 -1.3647 2.9531
H -1.6077 -0.3838 -1.0883
C 0.3897 -1.1556 0.1887
H 0.7340 -1.8640 -0.5642
H -0.3197 -1.0788 3.0265
H -1.3714 0.0777 2.1457
O -0.8487 0.0826 -1.4801
H 1.9255 2.5210 -1.9639
C 0.1286 0.1892 -0.4849
H 1.1451 -1.0662 0.9695
C -1.2184 -0.9594 2.4234
O -0.2301 1.1098 0.5137
H -0.0938 1.9746 0.0984
C 1.3784 0.6959 -1.2001

Structure: C[S@@](=O)CC(O)(O)CN

25
C9H12O3S
C 0.8187 0.3724 0.7397
H -0.7252 2.5340 0.7739
C 3.4689 -0.2175 1.3800
H -2.1044 -1.1421 -3.3095
O -0.7922 2.0140 -0.0324
C 3.1805 0.7840 0.4589
H -3.8522 -1.0428 -2.9735
H 1.6303 1.8584 -0.5725
C 2.4317 -0.9227 1.9800
S -2.6285 0.3114 -1.4906
C -2.8641 -1.1309 -2.5294
C 1.1095 -0.6307 1.6615
H 2.6508 -1.6981 2.7003
O -1.4372 0.3268 1.4174
C -0.6177 0.6628 0.3445
H 3.9823 1.3398 -0.0064
H 4.4954 -0.4440 1.6312
C -0.9755 -0.1436 -0.9102
H 0.2981 -1.1642 2.1337
H -0.2740 0.0745 -1.7154
C 1.8601 1.0761 0.1372
H -0.9617 -1.2063 -0.6701
O -3.5366 0.1232 -0.3174
H -2.8073 -2.0224 -1.9083
H -2.3499 0.2880 1.0775

Structure: C[S@@](=O)CC(O)(O)c1ccccc1

22
C7H10O4S
H 0.5854 2.0623 0.8900
C 1.0649 -2.0049 -2.5033
O -0.8365 2.2587 2.0493
C 0.8823 -0.2823 -1.1787
H -0.1331 -0.4670 1.3849
H -0.2739 1.9645 -1.8119
H 2.9935 0.1177 -0.9220
H -2.8412 0.7883 3.5601
C -2.2346 0.1905 2.8848
H 3.2328 -2.0522 -2.6081
S -1.7957 1.2484 1.5055
C -0.7724 0.0254 0.6532
H -1.3245 -0.1365 3.3831
C 2.2117 -0.4744 -1.3603
O -0.8034 1.4319 -1.2114
H -1.4350 -0.6924 0.1709
O 0.1629 -1.2106 -1.8664
H 0.6516 -2.7965 -3.1000
H -2.8118 -0.6564 2.5167
C 0.1022 0.7240 -0.3909
C 2.3300 -1.6036 -2.2343
O 1.0445 1.5651 0.1887

Structure: C[S@@](=O)CC(O)(O)c1ccco1

14
C3H8O2S
H 0.8622 1.6774 -1.0942
O 1.4742 -0.6749 -1.4313
C -0.7984 -0.9918 -0.6671
H -1.1784 -1.0372 -1.6885
H 1.1162 -0.8005 -2.3151
H -0.5553 -1.9916 -0.3203
O 0.0693 1.1316 -1.1167
C -0.0874 0.7343 1.9267
C 0.4446 -0.1317 -0.6463
H -1.5757 -0.5636 -0.0400
H 0.3378 1.0189 2.8860
H -0.9080 0.0427 2.0986
S 1.2445 -0.0375 0.9926
H -0.4456 1.6239 1.4157

Structure: CSC(C)(O)O

21
C6H12O2S
H 1.2037 1.2266 0.8717
H -1.3656 2.0081 -1.4669
C -0.8944 -1.4824 1.4730
H -1.0165 0.3035 2.7823
C 0.9060 0.1324 -0.9229
H -1.2252 0.9014 -2.8574
C -0.4678 -0.6130 2.6228
O 0.0600 -0.8259 -1.4929
H -0.1396 -1.4639 -0.7979
H -0.8354 -2.5526 1.6012
H -0.8946 2.6377 -3.0502
C 0.4822 0.5051 0.4904
O 2.2232 -0.3358 -0.8368
H -0.1215 -1.0993 3.5211
S 0.9392 1.5684 -2.0470
C -0.8170 1.7853 -2.3793
H 2.4797 -0.6038 -1.7251
H -1.7283 -1.1376 0.8777
C 0.3938 -0.6925 1.4002
H -0.4900 0.9990 0.4404
H 1.3081 -1.2609 1.4958

Structure: CSC(O)(O)CC1CC1